**Bond strengths, calculated (gas phase, 298.15 K, some bonds left out, ±0.4 kcal/mol)**

NC(C(=O)O)[N+](=O)[O-]:

bond	radicals formed	bond dissociation enthalpy (kcal/mol)
O-H	NC(C([O])=O)[N+](=O)[O-] + [H] (hydrogen atom)	112.8
C-O	NC([C]=O)[N+](=O)[O-] + [OH] (hydroxyl radical)	110.3
N-H	[NH]C(C(=O)O)[N+](=O)[O-] + [H] (hydrogen atom)	105.5
C-N	[NH2] (amino radical) + O=C(O)[CH][N+](=O)[O-]	87.7
C-H	N[C](C(=O)O)[N+](=O)[O-] + [H] (hydrogen atom)	75.3
C-C	N[CH][N+](=O)[O-] + O=[C]O	72.0
C-N	N[CH]C(=O)O + O=[N+][O-]	39.9

NC(CO)C(=O)O:

bond	radicals formed	bond dissociation enthalpy (kcal/mol)
C-O	NC([C]=O)CO + [OH] (hydroxyl radical)	109.7
O-H	NC(C[O])C(=O)O + [H] (hydrogen atom)	107.6
N-H	[NH]C(CO)C(=O)O + [H] (hydrogen atom)	102.5
C-O	[CH2]C(N)C(=O)O + [OH] (hydroxyl radical)	97.3
C-H	NC([CH]O)C(=O)O + [H] (hydrogen atom)	94.5
C-C	N[CH]CO + O=[C]O	87.1
C-N	[NH2] (amino radical) + O=C(O)[CH]CO	82.8
C-H	N[C](CO)C(=O)O + [H] (hydrogen atom)	81.2
C-C	N[CH]C(=O)O + [CH2]O	69.6

NC(Cl)C(=O)O:

bond	radicals formed	bond dissociation enthalpy (kcal/mol)
O-H	NC(Cl)C([O])=O + [H] (hydrogen atom)	112.2
C-O	NC(Cl)[C]=O + [OH] (hydroxyl radical)	110.0
N-H	[NH]C(Cl)C(=O)O + [H] (hydrogen atom)	106.5
C-C	N[CH]Cl + O=[C]O	85.4
C-H	N[C](Cl)C(=O)O + [H] (hydrogen atom)	83.7
C-N	[NH2] (amino radical) + O=C(O)[CH]Cl	83.2
C-Cl	N[CH]C(=O)O + [Cl] (chlorine atom)	65.5